## Calculated vibrations (gas phase, harmonic)

### O=C(Nc1ccccc1C#CC1CCNCC1)c1cccnc1, C19H19N3O

Frequencies (harmonic, cm-1): 22, 36, 39, 45, 62, 71, 86, 124, 129, 169, 192, 217, 236, 256, 286, 294, 347, 350, 387, 399, 419, 445, 449, 477, 484, 503, 520, 561, 570, 599, 603, 627, 639, 710, 720, 744, 748, 751, 772, 808, 813, 832, 838, 856, 894, 909, 913, 932, 954, 969, 975, 984, 989, 1003, 1015, 1032, 1045, 1054, 1056, 1067, 1110, 1117, 1127, 1139, 1153, 1163, 1177, 1183, 1217, 1240, 1261, 1270, 1283, 1292, 1296, 1300, 1317, 1322, 1352, 1360, 1363, 1366, 1373, 1393, 1401, 1450, 1476, 1487, 1489, 1492, 1496, 1500, 1516, 1519, 1579, 1618, 1631, 1639, 1655, 1744, 2271, 3021, 3021, 3025, 3034, 3038, 3083, 3085, 3092, 3094, 3164, 3181, 3189, 3199, 3202, 3213, 3216, 3247, 3476, 3573
Zero-point energy: 217.7 kcal/mol
Entropy at 298.15 K (vibrations below 60 cm^-1 counted as 60): 604.6 J/(mol K)
Rotational constants (GHz): 0.322, 0.204, 0.132

### CC[C@@H]1CC[C@@H]1[SiH3], C6H14Si

Frequencies (harmonic, cm-1): 111, 131, 153, 165, 212, 222, 259, 404, 436, 554, 618, 666, 728, 765, 802, 902, 940, 942, 946, 961, 967, 968, 1002, 1015, 1054, 1073, 1130, 1168, 1212, 1228, 1244, 1263, 1272, 1299, 1309, 1342, 1405, 1416, 1490, 1496, 1507, 1510, 1513, 2237, 2241, 2242, 3014, 3023, 3035, 3050, 3054, 3058, 3060, 3102, 3108, 3117, 3121
Zero-point energy: 114.7 kcal/mol
Entropy at 298.15 K (vibrations below 60 cm^-1 counted as 60): 380.3 J/(mol K)
Rotational constants (GHz): 2.504, 1.845, 1.251